Conformers (computed, isolated molecules, atoms numbered as in the SMILES, hydrogens last, ±0.4 kJ/mol)

O=C(N[C@@H]1COC[C@H]1/N=C\Oc1cn[nH]c1)c1csnn1:

conformer: shape | relative energy (kJ/mol)
1: O1-C2-N3-C4 9°; C2-N3-C4-C5 -66°; C7-C8-N9-C10 -156°; N9-C10-O11-C12 173°; C10-O11-C12-C13 -50° | 0.00
2: O1-C2-N3-C4 8°; C2-N3-C4-C5 -66°; C7-C8-N9-C10 -156°; N9-C10-O11-C12 171°; C10-O11-C12-C13 136° | 5.37
3: O1-C2-N3-C4 4°; C2-N3-C4-C5 -168°; C7-C8-N9-C10 -81°; N9-C10-O11-C12 176°; C10-O11-C12-C13 -58° | 9.46
4: O1-C2-N3-C4 -16°; C2-N3-C4-C5 66°; C7-C8-N9-C10 -153°; N9-C10-O11-C12 -168°; C10-O11-C12-C13 51° | 10.45
5: O1-C2-N3-C4 4°; C2-N3-C4-C5 -142°; C7-C8-N9-C10 64°; N9-C10-O11-C12 161°; C10-O11-C12-C13 111° | 16.87

O=C(N[C@@H]1COC[C@@H]1S)c1ccnnc1/C=N/O:

1: O1-C2-N3-C4 4°; C2-N3-C4-C5 -156°; C7-C8-S9-H26 178°; O1-C2-C10-C11 27°; N14-C15-C16-N17 159°; hydrogen bond N3-H···N17 1.83 Å | 0.00
2: O1-C2-N3-C4 9°; C2-N3-C4-C5 -164°; C7-C8-S9-H26 -173°; O1-C2-C10-C11 108°; N14-C15-C16-N17 152° | 1.26
3: O1-C2-N3-C4 5°; C2-N3-C4-C5 -162°; C7-C8-S9-H26 48°; O1-C2-C10-C11 26°; N14-C15-C16-N17 158°; hydrogen bond N3-H···N17 1.83 Å | 5.31
4: O1-C2-N3-C4 3°; C2-N3-C4-C5 -168°; C7-C8-S9-H26 -38°; O1-C2-C10-C11 -11°; N14-C15-C16-N17 -157°; hydrogen bond N3-H···N17 1.82 Å | 6.36
5: O1-C2-N3-C4 172°; C2-N3-C4-C5 -99°; C7-C8-S9-H26 -37°; O1-C2-C10-C11 83°; N14-C15-C16-N17 175° | 15.79

O=C(N[C@@H]1COC[C@H]1S)c1ccnnc1/C=N/O:

1: O1-C2-N3-C4 14°; C2-N3-C4-C5 176°; C7-C8-S9-H26 -176°; O1-C2-C10-C11 33°; N14-C15-C16-N17 152°; hydrogen bond N3-H···N17 1.78 Å; hydrogen bond O18-H···O6 2.25 Å | 0.00
2: O1-C2-N3-C4 12°; C2-N3-C4-C5 174°; C7-C8-S9-H26 43°; O1-C2-C10-C11 31°; N14-C15-C16-N17 154°; hydrogen bond N3-H···N17 1.77 Å; hydrogen bond O18-H···O6 2.26 Å | 5.15
3: O1-C2-N3-C4 13°; C2-N3-C4-C5 175°; C7-C8-S9-H26 -57°; O1-C2-C10-C11 30°; N14-C15-C16-N17 155°; hydrogen bond N3-H···N17 1.76 Å; hydrogen bond O18-H···O6 2.22 Å | 7.58